Calculated positions (Å) and forces (eV/Å, ±0.009), a distorted molecule. Atoms in the order of the SMILES, hydrogens last

# C=CCS/C=C/CCl

Energy above the relaxed shape: 0.674 eV

17
positions, forces
C -1.682 -2.119 0.422 0.206 -0.162 -0.818
C -2.212 -0.930 0.181 -0.401 1.468 0.217
C -1.933 -0.087 -1.038 3.034 -1.602 0.479
S -0.988 1.439 -0.645 -2.644 1.239 -1.010
C 0.432 0.855 -0.008 -0.393 -0.956 -0.367
C 1.554 1.509 -0.058 3.141 -2.140 2.535
C 2.814 1.004 0.637 -1.493 -2.619 -0.691
Cl 4.157 0.731 -0.542 -0.161 0.150 0.052
H -1.017 -2.604 -0.299 -0.279 0.092 0.307
H -1.991 -2.636 1.296 0.146 -0.486 0.589
H -2.821 -0.436 0.969 0.259 -0.458 -0.680
H -1.294 -0.670 -1.772 -0.791 0.535 0.774
H -2.788 0.217 -1.539 -1.633 0.728 -0.760
H 0.303 -0.122 0.356 0.461 -1.207 0.849
H 1.712 2.421 -0.432 -0.119 3.425 -1.773
H 3.222 1.626 1.392 0.138 0.674 0.578
H 2.570 -0.025 1.055 0.527 1.323 -0.282